## Binding of pairs of molecules (calculated, gas phase, best geometry found, against the relaxed molecules far apart, ±0.4 kJ/mol)

pair: interaction energy (kJ/mol); closest contact
formaldehyde (C=O) with hydrazine (NN): -21.9; O···H 2.21 Å
ethylene (C=C) with indole (c1ccc2[nH]ccc2c1): -14.9; H···C 2.82 Å
C=C(C)C=O with methyl formate (COC=O): -16.1; O···H 2.61 Å
CO[SiH2]S with aniline (Nc1ccccc1): -19.0; O···H 2.17 Å
C=CC(=O)C[SiH3] with chloromethane (CCl): -18.3; O···H 2.33 Å
O=NCCS with acetylene (C#C): -13.1; N···H 2.51 Å
FCCCl with acetaldehyde (CC=O): -19.1; H···O 2.51 Å
C[C@@H]1C[C@@H]1Br with dimethyl ether (COC): -14.6; H···H 2.46 Å
O=C=C/C=C/O with toluene (Cc1ccccc1): -27.4; H···C 2.61 Å
OCCCCO with methyl formate (COC=O): -19.4; H···O 1.99 Å
FC(F)(F)CP with N-methylacetamide (CNC(C)=O): -26.4; H···O 2.20 Å
O[SiH2]OCS with aniline (Nc1ccccc1): -29.5; H···C 2.44 Å

10
C=O and NN, interaction energy -21.9 kJ/mol
C 1.145 -1.367 0.084
O 1.344 -0.977 1.210
H 1.831 -1.127 -0.740
H 0.284 -2.000 -0.166
N -1.109 0.731 0.583
N -0.531 0.649 -0.725
H -0.442 0.323 1.227
H -1.251 1.694 0.858
H -1.292 0.604 -1.388
H 0.020 1.470 -0.943

22
C=C and c1ccc2[nH]ccc2c1, interaction energy -14.9 kJ/mol
C 1.188 -2.297 -0.264
C 0.613 -2.438 0.929
H 0.855 -1.542 -0.963
H 2.008 -2.932 -0.571
H 0.946 -3.192 1.628
H -0.209 -1.804 1.232
C -0.137 0.884 -2.316
C 1.081 1.297 -1.745
C 1.236 1.394 -0.374
C 0.136 1.067 0.418
N -0.001 1.064 1.784
C -1.274 0.656 2.111
C -1.979 0.396 0.970
C -1.096 0.650 -0.130
C -1.223 0.560 -1.524
H -0.221 0.820 -3.391
H 1.913 1.541 -2.391
H 2.175 1.704 0.063
H 0.723 1.281 2.440
H -1.576 0.586 3.141
H -3.001 0.063 0.922
H -2.155 0.242 -1.971

19
C=C(C)C=O and COC=O, interaction energy -16.1 kJ/mol
C -0.729 2.360 0.806
C -1.159 1.468 -0.093
C -2.569 0.990 -0.220
C -0.159 0.904 -1.020
O -0.416 0.054 -1.846
H 0.316 2.639 0.843
H -1.397 2.814 1.524
H -2.618 -0.088 -0.068
H -3.212 1.482 0.506
H -2.948 1.182 -1.223
H 0.860 1.307 -0.914
C 1.271 -2.414 -0.530
O 2.290 -2.434 0.486
C 2.417 -1.300 1.167
O 1.765 -0.303 1.001
H 0.300 -2.221 -0.083
H 1.479 -1.641 -1.263
H 1.299 -3.397 -0.984
H 3.209 -1.404 1.912